# Dissociation curves (calculated, isolated molecules, molecules kept rigid in the shapes that they have in contact, zero with the same shapes far apart, from a machine-learned potential, ±0.1 kcal/mol)

## COCC#[N+][O-] and CC(=O)O (acetic acid), C···O

distance (Å): interaction energy (kcal/mol)
- 2.78: -3.4
- 2.98: -5.4
- 3.18: -5.9
- 3.38: -5.6
- 3.58: -5.1
- 3.88: -4.2
- 4.18: -3.3
- 4.68: -2.3
- 5.18: -1.6
- 6.18: -0.9
- 7.18: -0.5
- 9.18: -0.2

## C=C(C)SC and CF (fluoromethane), S···C

- 3.40: -1.7
- 3.60: -3.4
- 3.80: -3.8
- 4.00: -3.6
- 4.20: -3.2
- 4.50: -2.4
- 4.80: -1.8
- 5.30: -1.1
- 5.80: -0.7
- 6.80: -0.3
- 7.80: -0.2
- 9.80: -0.1

## NC(=S)CCO and FC(F)F (fluoroform), S···H

- 2.35: -2.4
- 2.55: -4.9
- 2.75: -5.4
- 2.95: -5.1
- 3.15: -4.5
- 3.45: -3.6
- 3.75: -2.7
- 4.25: -1.7
- 4.75: -1.2
- 5.75: -0.6
- 6.75: -0.3
- 8.75: -0.1

## C[S@@](=O)CCS and ClC(Cl)Cl (chloroform), S···Cl

- 3.31: -3.8
- 3.51: -7.0
- 3.71: -7.7
- 3.91: -7.3
- 4.11: -6.5
- 4.41: -5.0
- 4.71: -3.8
- 5.21: -2.3
- 5.71: -1.5
- 6.71: -0.7
- 7.71: -0.3
- 9.71: -0.1

## FC(F)/C=C/S and FC(F)F (fluoroform), F···C

- 2.61: -1.0
- 2.81: -3.0
- 3.01: -3.4
- 3.21: -3.1
- 3.41: -2.7
- 3.71: -2.1
- 4.01: -1.5
- 4.51: -1.0
- 5.01: -0.6
- 6.01: -0.3
- 7.01: -0.2
- 9.01: -0.1

## CC(=O)C(O)O and CNC (dimethylamine), H···N

- 1.42: -4.3
- 1.62: -10.8
- 1.82: -12.2
- 2.02: -11.4
- 2.22: -9.9
- 2.52: -7.5
- 2.82: -5.4
- 3.32: -3.1
- 3.82: -1.8
- 4.82: -0.7
- 5.82: -0.3
- 7.82: -0.1